## Isomers (calculated, gas phase, 298.15 K)

### C12H12O2 (±3 kJ/mol)

isomer,ΔH relative to the lowest isomer listed (kJ/mol)
Cc1ccc(/C=C/C=C/C(=O)O)cc1,0
CC(=O)[C@@H](C=O)/C=C/c1ccccc1,78
CC(=O)/C=C/[C@@H](C=O)c1ccccc1,78
Cc1ccc(/C=C/C(C=O)C=O)cc1,103
C=CO[C@@H](/C=C/C=O)c1ccccc1,167
C=C/C=C/[C@@H](C=O)Oc1ccccc1,172
C=C[C@@H](C=O)/C=C\Oc1ccccc1,184
O=C[C@@H](/C=C/c1ccccc1)[C@H]1CO1,199
C#CC[C@@H](O)/C=C\Oc1ccccc1,264
C#C/C=C/[C@@H](O)c1ccc(OC)cc1,269
C=CO[C@@H](/C=C\C#CC)c1ccco1,363
C#CC[C@@H](/C=C/c1ccco1)OC=C,368

### C9H16 (±1.7 kJ/mol)

isomer,ΔH relative to the lowest isomer listed (kJ/mol)
C=C[C@@H]1CCC[C@H](C)C1,0
C=C[C@@H]1CCCC[C@H]1C,1
C=C[C@@H]1CCC[C@H]1CC,24
C[C@@H]1CCC[C@H]1C1CC1,50
C[C@@H]1CC[C@H](C2CC2)C1,52
C=C[C@@H]1C[C@H]1C(C)(C)C,100
C=CC[C@@H]1C[C@H]1C(C)C,104
CC[C@@H]1C[C@H]1C1CCC1,128

### C14H20BrClN2O3S (±1.3 kJ/mol)

isomer,ΔH relative to the lowest isomer listed (kJ/mol)
CC(=O)[C@@]1(S)C[C@@]2(/C=N/O)NC[C@@H]3C[C@@H](Cl)CC[C@@]32O[C@H]1Br,0
CC(=O)[C@@]1(S)C[C@@]2(/C=N\O)NC[C@@H]3C[C@H](Cl)CC[C@@]32O[C@@H]1Br,0
CC(=O)[C@@]1(S)C[C@@]2(/C=N\O)NC[C@H]3C[C@@H](Cl)CC[C@@]32O[C@@H]1Br,18
CC(=O)[C@@]1(S)C[C@@]2(/C=N/O)NC[C@@H]3C[C@H](Cl)CC[C@]32O[C@H]1Br,151

### C11H12O2 (±1 kJ/mol)

isomer,ΔH relative to the lowest isomer listed (kJ/mol)
C/C(=C/c1ccccc1)CC(=O)O,0
C/C(=C\c1ccccc1)CC(=O)O,2

### C8H15NO2 (±0.9 kJ/mol)

isomer,ΔH relative to the lowest isomer listed (kJ/mol)
C=C[C@@H](OC)O/C=C/N(C)C,0
C=C[C@@H](OC)O/C=C\N(C)C,3

### C16H30N2O3 (±1.3 kJ/mol)

isomer,ΔH relative to the lowest isomer listed (kJ/mol)
CN[C@@H]1[C@@H](C(C)(C)CC(N)=O)CCC[C@@H]1[C@](C)(O)C(C)=O,0
CN[C@@H]1[C@H](C(C)(C)CC(N)=O)CCC[C@@H]1[C@@](C)(O)C(C)=O,21
CN[C@@H]1[C@H](C(C)(C)CC(N)=O)CCC[C@H]1[C@@](C)(O)C(C)=O,24
CN[C@@H]1[C@H](C(C)(C)CC(N)=O)CCC[C@@H]1[C@](C)(O)C(C)=O,24

### C13H12OS (±3 kJ/mol)

isomer,ΔH relative to the lowest isomer listed (kJ/mol)
Cc1ccc(C(=S)Cc2ccco2)cc1,0
C(=C(\c1ccco1)C1CC1)/c1cccs1,102
C(=C\[C@@H]1C[C@@H]1c1cccs1)/c1ccco1,107

### C11H8FN (±2 kJ/mol)

isomer,ΔH relative to the lowest isomer listed (kJ/mol)
Fc1cccc(-c2ccccc2)n1,0
N#Cc1ccc(C#CCCF)cc1,199
C#C[C@@H](F)Cc1ccc(C#N)cc1,219